## Reaction thermochemistry (calculated, gas phase, 298.15 K, machine-learned potential, ±3 kJ/mol)

| reaction | heat of reaction (kJ/mol) | ΔG (kJ/mol) |
| --- | --- | --- |
| CCN1CCOC(C)C1 + C ⇌ CC + CC1CN(C)CCO1 | 14.8 | 11.8 |
| CCN1CCOC(C2CC2)C1 + [H][H] ⇌ CCCC1CN(CC)CCO1 | -131.0 | -98.0 |
| CCN1CCOC(CN)C1 + ClCl ⇌ CCN1CCOC(C(N)Cl)C1 + Cl | -143.4 | -140.0 |
| CCN1CCOC(Cc2ccccc2)C1 + ClCl ⇌ CC(Cl)N1CCOC(Cc2ccccc2)C1 + Cl | -138.2 | -134.4 |